Molecules relaxed and distorted, computed positions (Å). Atoms in the order of the SMILES, hydrogens last

# N#CC[C@@H]1CCC=C1S

6236 meV higher:
N1: at (0.065, 3.201, -1.664)
C2: at (0.324, 2.036, -1.542)
C3: at (0.337, 0.871, -1.370)
C4: at (-0.488, 0.278, -0.423)
C5: at (-0.379, 0.755, 1.081)
C6: at (0.481, -0.358, 1.694)
C7: at (0.355, -1.505, 1.146)
C8: at (-0.409, -1.321, -0.067)
S9: at (-0.624, -2.537, -1.474)
H10: at (1.616, 0.513, -0.866)
H11: at (0.430, 0.221, -2.367)
H12: at (-1.484, 0.340, -0.755)
H13: at (-0.001, 1.683, 1.119)
H14: at (-1.391, 0.776, 1.623)
H15: at (1.620, 0.027, 1.604)
H16: at (0.203, -0.402, 2.782)
H17: at (0.566, -2.545, 1.427)
H18: at (-1.842, -1.978, -1.839)

Relaxed:
N1: at (0.115, 3.301, -1.713)
C2: at (0.300, 2.170, -1.562)
C3: at (0.503, 0.740, -1.336)
C4: at (-0.529, 0.172, -0.348)
C5: at (-0.342, 0.702, 1.084)
C6: at (0.564, -0.328, 1.780)
C7: at (0.307, -1.583, 0.991)
C8: at (-0.302, -1.312, -0.169)
S9: at (-0.591, -2.477, -1.446)
H10: at (1.510, 0.588, -0.944)
H11: at (0.440, 0.219, -2.290)
H12: at (-1.528, 0.387, -0.733)
H13: at (0.057, 1.715, 1.103)
H14: at (-1.311, 0.718, 1.582)
H15: at (1.620, -0.049, 1.722)
H16: at (0.327, -0.441, 2.837)
H17: at (0.611, -2.570, 1.308)
H18: at (-1.751, -1.955, -1.867)

# C#C/C(=C/O)C1CC1

249 meV higher:
C1: at (1.410, -1.128, -2.486)
C2: at (0.671, -0.533, -1.735)
C3: at (-0.159, 0.222, -0.792)
C4: at (-1.408, 0.469, -1.160)
O5: at (-2.286, 1.169, -0.379)
C6: at (0.389, 0.514, 0.491)
C7: at (-0.305, 0.037, 1.774)
C8: at (1.050, -0.542, 1.331)
H9: at (2.101, -1.571, -3.134)
H10: at (-1.817, 0.224, -2.111)
H11: at (-1.863, 1.256, 0.456)
H12: at (0.845, 1.498, 0.589)
H13: at (-0.324, 0.714, 2.613)
H14: at (-1.156, -0.571, 1.678)
H15: at (1.886, -0.231, 1.949)
H16: at (1.007, -1.537, 0.982)

Relaxed:
C1: at (1.435, -1.106, -2.493)
C2: at (0.685, -0.524, -1.747)
C3: at (-0.158, 0.159, -0.820)
C4: at (-1.420, 0.468, -1.168)
O5: at (-2.293, 1.130, -0.381)
C6: at (0.395, 0.538, 0.513)
C7: at (-0.304, 0.065, 1.775)
C8: at (1.018, -0.520, 1.370)
H9: at (2.088, -1.610, -3.161)
H10: at (-1.840, 0.204, -2.127)
H11: at (-1.864, 1.289, 0.468)
H12: at (0.856, 1.516, 0.566)
H13: at (-0.325, 0.731, 2.625)
H14: at (-1.175, -0.562, 1.656)
H15: at (1.888, -0.252, 1.948)
H16: at (1.016, -1.525, 0.977)